# Conformers of C[C@]12CCCC[C@H]1CCC[C@@H]2CN (computed, isolated molecules, atoms numbered as in the SMILES, hydrogens last, machine-learned potential, ±0.1 kcal/mol)

conformer	shape	energy above the lowest (kcal/mol)
1	C10-C11-C12-N13 53°; C11-C12-N13-H35 167°; C1 on C2 axial; C11 on C2 equatorial; C8 on C7 axial; C1 on C2 equatorial; C3 on C2 axial; C6 on C7 equatorial; C12 on C11 axial	0.00
2	C10-C11-C12-N13 52°; C11-C12-N13-H35 -64°; C1 on C2 axial; C11 on C2 equatorial; C8 on C7 axial; C1 on C2 equatorial; C3 on C2 axial; C6 on C7 equatorial; C12 on C11 axial	0.25
3	C10-C11-C12-N13 138°; C11-C12-N13-H35 72°; C1 on C2 axial; C11 on C2 equatorial; C8 on C7 axial; C1 on C2 equatorial; C3 on C2 axial; C6 on C7 equatorial; C12 on C11 axial	1.02
4	C10-C11-C12-N13 142°; C11-C12-N13-H35 -59°; C1 on C2 axial; C11 on C2 equatorial; C8 on C7 axial; C1 on C2 equatorial; C3 on C2 axial; C6 on C7 equatorial; C12 on C11 axial	1.10
5	C10-C11-C12-N13 -65°; C11-C12-N13-H35 172°; C1 on C2 axial; C11 on C2 equatorial; C8 on C7 axial; C1 on C2 equatorial; C3 on C2 axial; C6 on C7 equatorial; C12 on C11 axial	2.12